Calculated conformers (isolated molecules, atoms numbered as in the SMILES, hydrogens last, from a machine-learned potential, ±0.1 kcal/mol)

O/C=C\C=C/c1cccs1:

conformer	shape	relative energy (kcal/mol)
1	H11-O1-C2-C3 -4°; C2-C3-C4-C5 169°; C4-C5-C6-C7 -29°	0.00
2	H11-O1-C2-C3 8°; C2-C3-C4-C5 -42°; C4-C5-C6-C7 -19°	0.14
3	H11-O1-C2-C3 -1°; C2-C3-C4-C5 56°; C4-C5-C6-C7 -171°	0.51
4	H11-O1-C2-C3 -178°; C2-C3-C4-C5 -173°; C4-C5-C6-C7 33°	0.52

18
O/C=C\C=C/c1cccs1 conformer 1, 0.00 kcal/mol
O -0.3446 4.0080 -0.4274
C 0.5277 2.9821 -0.5892
C 0.3863 1.7289 -0.1282
C -0.7064 1.2836 0.7097
C -1.0147 0.0085 1.0280
C -0.3799 -1.1923 0.5081
C 0.2310 -1.4312 -0.7012
C 0.7077 -2.7608 -0.8312
C 0.4505 -3.5211 0.2749
S -0.3734 -2.6241 1.4730
H -1.1288 3.6895 0.0269
H 1.3912 3.2890 -1.1588
H 1.1707 1.0288 -0.3744
H -1.3157 2.0452 1.1865
H -1.8065 -0.1498 1.7496
H 0.2965 -0.6905 -1.4824
H 1.2083 -3.1393 -1.7088
H 0.7001 -4.5545 0.4445

18
O/C=C\C=C/c1cccs1 conformer 2, 0.14 kcal/mol
O -0.5980 0.3327 2.0766
C 0.6678 0.7807 2.1756
C 1.3833 1.4338 1.2444
C 0.9354 1.9011 -0.0611
C 0.1545 1.3114 -0.9919
C -0.3577 -0.0496 -1.0320
C 0.0462 -1.1895 -0.3727
C -0.6843 -2.3423 -0.7572
C -1.6359 -2.0716 -1.7001
S -1.6454 -0.4176 -2.1260
H -0.9122 0.4403 1.1711
H 1.0844 0.5730 3.1502
H 2.3598 1.7678 1.5679
H 1.2898 2.8924 -0.3205
H -0.0977 1.9135 -1.8566
H 0.8537 -1.1947 0.3425
H -0.5121 -3.3271 -0.3526
H -2.3316 -2.7542 -2.1574

18
O/C=C\C=C/c1cccs1 conformer 3, 0.51 kcal/mol
O -1.5213 -0.7529 -1.8124
C -2.3438 -0.8644 -0.7470
C -2.0061 -1.2964 0.4760
C -0.6767 -1.7961 0.8360
C 0.5086 -1.1673 0.7116
C 0.8039 0.2044 0.3286
C 2.0723 0.6774 0.0722
C 2.1132 2.0660 -0.2010
C 0.8729 2.6358 -0.1365
S -0.3421 1.4932 0.2410
H -0.6334 -1.0190 -1.5450
H -3.3531 -0.5673 -0.9891
H -2.8061 -1.3920 1.1972
H -0.6441 -2.8019 1.2401
H 1.3959 -1.7355 0.9672
H 2.9405 0.0353 0.0932
H 3.0129 2.6144 -0.4314
H 0.6066 3.6663 -0.3006

18
O/C=C\C=C/c1cccs1 conformer 4, 0.52 kcal/mol
O 0.7894 -1.1751 -3.6622
C -0.2798 -0.9227 -2.8537
C -0.1321 -0.3487 -1.6523
C 1.1429 0.1070 -1.1421
C 1.3888 0.5648 0.1025
C 0.4484 0.5990 1.2144
C -0.5800 -0.2543 1.5388
C -1.2523 0.1100 2.7343
C -0.7269 1.2322 3.3101
S 0.5858 1.8446 2.4022
H 0.4803 -1.5536 -4.4851
H -1.2493 -1.2167 -3.2317
H -1.0275 -0.1940 -1.0692
H 1.9657 0.1059 -1.8451
H 2.3789 0.9523 0.3085
H -0.8128 -1.1353 0.9616
H -2.0797 -0.4407 3.1542
H -1.0399 1.7252 4.2145

CCO[C@]1(B(O)O)CCCC[C@H]1[C@H](C)c1nc2ccccc2[nH]1:

conformer	shape	relative energy (kcal/mol)
1	C1-C2-O3-C4 164°; C2-O3-C4-B5 44°; O3-C4-B5-O6 -132°; C4-B5-O6-H29 179°; C4-B5-O7-H30 -2°; O3 on C4 equatorial; B5 on C4 axial; C13 on C12 equatorial; hydrogen bond O7-H···N16 1.77 Å	0.00
2	C1-C2-O3-C4 178°; C2-O3-C4-B5 54°; O3-C4-B5-O6 46°; C4-B5-O6-H29 0°; C4-B5-O7-H30 179°; O3 on C4 equatorial; B5 on C4 axial; C13 on C12 equatorial; hydrogen bond O6-H···N16 1.79 Å	0.10
3	C1-C2-O3-C4 -166°; C2-O3-C4-B5 67°; O3-C4-B5-O6 -137°; C4-B5-O6-H29 -15°; C4-B5-O7-H30 -7°; O3 on C4 axial; B5 on C4 equatorial; C13 on C12 axial; hydrogen bond O7-H···O3 2.22 Å	7.90
4	C1-C2-O3-C4 -167°; C2-O3-C4-B5 68°; O3-C4-B5-O6 -157°; C4-B5-O6-H29 -178°; C4-B5-O7-H30 -179°; O3 on C4 equatorial; B5 on C4 axial; C13 on C12 equatorial; hydrogen bond N23-H···O7 2.17 Å	11.21
5	C1-C2-O3-C4 -166°; C2-O3-C4-B5 72°; O3-C4-B5-O6 -178°; C4-B5-O6-H29 179°; C4-B5-O7-H30 -179°; O3 on C4 equatorial; B5 on C4 axial; C13 on C12 equatorial	14.25

CCO[C@]1(B(O)O)CCCC[C@H]1[C@@H](C)c1nc2ccccc2[nH]1:

conformer	shape	relative energy (kcal/mol)
1	C1-C2-O3-C4 -165°; C2-O3-C4-B5 68°; O3-C4-B5-O6 -163°; C4-B5-O6-H29 1°; C4-B5-O7-H30 -179°; O3 on C4 equatorial; B5 on C4 axial; C13 on C12 equatorial; hydrogen bond N23-H···O7 2.07 Å	0.00
2	C1-C2-O3-C4 -162°; C2-O3-C4-B5 75°; O3-C4-B5-O6 -21°; C4-B5-O6-H29 173°; C4-B5-O7-H30 -176°; O3 on C4 equatorial; B5 on C4 axial; C13 on C12 equatorial	0.95
3	C1-C2-O3-C4 178°; C2-O3-C4-B5 -73°; O3-C4-B5-O6 -102°; C4-B5-O6-H29 -2°; C4-B5-O7-H30 -176°; O3 on C4 axial; B5 on C4 equatorial; C13 on C12 axial	1.93
4	C1-C2-O3-C4 -67°; C2-O3-C4-B5 87°; O3-C4-B5-O6 -165°; C4-B5-O6-H29 -173°; C4-B5-O7-H30 174°; O3 on C4 equatorial; B5 on C4 axial; C13 on C12 equatorial	3.11

CCO[C@]1(B(O)O)CCCC[C@@H]1[C@H](C)c1nc2ccccc2[nH]1:

conformer	shape	relative energy (kcal/mol)
1	C1-C2-O3-C4 -164°; C2-O3-C4-B5 70°; O3-C4-B5-O6 -177°; C4-B5-O6-H29 -177°; C4-B5-O7-H30 178°; O3 on C4 axial; B5 on C4 equatorial; C13 on C12 equatorial; hydrogen bond N23-H···O3 1.90 Å	0.00
2	C1-C2-O3-C4 179°; C2-O3-C4-B5 157°; O3-C4-B5-O6 158°; C4-B5-O6-H29 178°; C4-B5-O7-H30 9°; O3 on C4 axial; B5 on C4 equatorial; C13 on C12 equatorial; hydrogen bond O7-H···O3 2.15 Å; hydrogen bond N23-H···O3 2.18 Å	1.01
3	C1-C2-O3-C4 178°; C2-O3-C4-B5 -60°; O3-C4-B5-O6 -45°; C4-B5-O6-H29 5°; C4-B5-O7-H30 -178°; O3 on C4 equatorial; B5 on C4 axial; C13 on C12 axial	3.74
4	C1-C2-O3-C4 -169°; C2-O3-C4-B5 72°; O3-C4-B5-O6 -18°; C4-B5-O6-H29 -178°; C4-B5-O7-H30 175°; O3 on C4 axial; B5 on C4 equatorial; C13 on C12 equatorial	4.94

C=C/C=C(/C)[SiH3]:

conformer	shape	relative energy (kcal/mol)
1	C1-C2-C3-C4 -179°	0.00
2	C1-C2-C3-C4 -179°	0.31
3	C1-C2-C3-C4 -40°	2.97

16
C=C/C=C(/C)[SiH3] conformer 1, 0.00 kcal/mol
C -0.1188 2.8116 -1.0493
C 0.0823 1.4913 -0.9485
C -0.2475 0.7401 0.2510
C -0.0753 -0.5803 0.4610
C -0.4862 -1.1837 1.7810
Si 0.6526 -1.7919 -0.7553
H 0.1330 3.3524 -1.9490
H -0.5399 3.3761 -0.2278
H 0.5057 0.9547 -1.7873
H -0.6813 1.3324 1.0552
H 0.3663 -1.6415 2.2861
H -0.9117 -0.4298 2.4430
H -1.2291 -1.9714 1.6391
H -0.3581 -2.8203 -1.0798
H 1.1127 -1.1658 -2.0074
H 1.7953 -2.4737 -0.1119

16
C=C/C=C(/C)[SiH3] conformer 2, 0.31 kcal/mol
C -0.3697 -0.8351 2.8246
C -0.5261 -0.6330 1.5100
C 0.4521 0.0629 0.6921
C 0.3412 0.3113 -0.6276
C 1.4296 1.0629 -1.3488
Si -1.1414 -0.2256 -1.6330
H 0.5127 -0.4807 3.3408
H -1.1154 -1.3537 3.4080
H -1.4236 -1.0018 1.0256
H 1.3398 0.4097 1.2181
H 1.0404 1.9683 -1.8184
H 2.2286 1.3502 -0.6655
H 1.8609 0.4584 -2.1482
H -1.5096 -1.6305 -1.3681
H -0.8005 -0.0832 -3.0628
H -2.3191 0.6200 -1.3467

16
C=C/C=C(/C)[SiH3] conformer 3, 2.97 kcal/mol
C -0.6557 -2.3136 -0.2705
C 0.5717 -1.8652 0.0104
C 0.8754 -0.5506 0.5783
C 0.2925 0.6203 0.2603
C 0.6906 1.8754 0.9965
Si -0.9614 0.8470 -1.1085
H -1.5370 -1.7248 -0.0516
H -0.8076 -3.2921 -0.7019
H 1.4182 -2.5216 -0.1586
H 1.6695 -0.5380 1.3225
H -0.1712 2.3214 1.4975
H 1.4494 1.6680 1.7507
H 1.0776 2.6295 0.3099
H -0.8176 2.2380 -1.5898
H -2.3471 0.6911 -0.6158
H -0.7474 -0.0847 -2.2294

C=C[C@H](N/C=C/F)C1CCC1:

conformer	shape	relative energy (kcal/mol)
1	C1-C2-C3-N4 -120°; C2-C3-N4-C5 62°; C3-N4-C5-C6 -136°; C2-C3-C8-C9 -171°	0.00
2	C1-C2-C3-N4 -135°; C2-C3-N4-C5 78°; C3-N4-C5-C6 -13°; C2-C3-C8-C9 177°	0.22
3	C1-C2-C3-N4 -121°; C2-C3-N4-C5 -68°; C3-N4-C5-C6 129°; C2-C3-C8-C9 -176°	0.43
4	C1-C2-C3-N4 4°; C2-C3-N4-C5 75°; C3-N4-C5-C6 -142°; C2-C3-C8-C9 -179°	0.59
5	C1-C2-C3-N4 136°; C2-C3-N4-C5 -71°; C3-N4-C5-C6 18°; C2-C3-C8-C9 -74°	1.32